Computed effects of one substituent (isolated molecules, 298.15 K, ±2 kJ/mol)

**Bond dissociation enthalpy**

| substituent | molecule | product | bond dissociation enthalpy (kJ/mol) |
| --- | --- | --- | --- |
| benzyl | CP(C)NC(Cc1ccccc1)C(=O)O | CP(C)[N]C(Cc1ccccc1)C(=O)O + [H] | 366.6 |
| cyano | CP(C)NC(C#N)C(=O)O | CP(C)[N]C(C#N)C(=O)O + [H] | 373.3 |
| phenyl | CP(C)NC(C(=O)O)c1ccccc1 | CP(C)[N]C(C(=O)O)c1ccccc1 + [H] | 373.9 |
| H | CP(C)NCC(=O)O | CP(C)[N]CC(=O)O + [H] | 375.8 |
| 4-nitrophenyl | CP(C)NC(C(=O)O)c1ccc([N+](=O)[O-])cc1 | CP(C)[N]C(C(=O)O)c1ccc([N+](=O)[O-])cc1 + [H] | 375.9 |
| difluoromethyl | CP(C)NC(C(=O)O)C(F)F | CP(C)[N]C(C(=O)O)C(F)F + [H] | 376.5 |
| carbamoyl | CP(C)NC(C(N)=O)C(=O)O | CP(C)[N]C(C(N)=O)C(=O)O + [H] | 376.7 |
| 2-thienyl | CP(C)NC(C(=O)O)c1cccs1 | CP(C)[N]C(C(=O)O)c1cccs1 + [H] | 377.1 |
| trifluoromethyl | CP(C)NC(C(=O)O)C(F)(F)F | CP(C)[N]C(C(=O)O)C(F)(F)F + [H] | 378.2 |

| substituent | molecule | product | bond dissociation enthalpy (kJ/mol) |
| --- | --- | --- | --- |
| vinyl | C=CCCCC=C | C=C[CH]CCC=C + [H] | 359.5 |
| phenyl | C=CCCCc1ccccc1 | C=CCC[CH]c1ccccc1 + [H] | 370.2 |
| ethynyl | C#CCCCC=C | C#C[CH]CCC=C + [H] | 375.4 |
| formyl | C=CCCCC=O | C=CCC[CH]C=O + [H] | 380.2 |
| amino | C=CCCCN | C=CCC[CH]N + [H] | 384.7 |
| acetyl | C=CCCCC(C)=O | C=CCC[CH]C(C)=O + [H] | 385.9 |
| dimethylamino | C=CCCCN(C)C | C=CCC[CH]N(C)C + [H] | 386.1 |
| methylthio | C=CCCCSC | C=CCC[CH]SC + [H] | 387.7 |
| cyano | C=CCCCC#N | C=CCC[CH]C#N + [H] | 391.4 |
| acetamido | C=CCCCNC(C)=O | C=CCC[CH]NC(C)=O + [H] | 393.8 |
| carboxy | C=CCCCC(=O)O | C=CCC[CH]C(=O)O + [H] | 395.0 |
| mercapto | C=CCCCS | C=CCC[CH]S + [H] | 395.2 |
| hydroxy | C=CCCCO | C=CCC[CH]O + [H] | 395.6 |
| methoxycarbonyl | C=CCCCC(=O)OC | C=CCC[CH]C(=O)OC + [H] | 395.6 |
| peroxycarboxy | C=CCCCC(=O)OO | C=CCC[CH]C(=O)OO + [H] | 396.1 |
| carbamoyl | C=CCCCC(N)=O | C=CCC[CH]C(N)=O + [H] | 397.0 |
| methoxy | C=CCCCOC | C=CCC[CH]OC + [H] | 398.9 |
| dimethylphosphino | C=CCCCP(C)C | C=CCC[CH]P(C)C + [H] | 399.7 |
| nitrosooxy | C=CCCCON=O | C=CCC[CH]ON=O + [H] | 405.1 |
| nitro | C=CCCC[N+](=O)[O-] | C=CCC[CH][N+](=O)[O-] + [H] | 405.9 |
| cyclopropyl | C=CCCCC1CC1 | C=CCC[CH]C1CC1 + [H] | 406.4 |
| chloro | C=CCCCCl | C=CCC[CH]Cl + [H] | 410.2 |
| acetoxy | C=CCCCOC(C)=O | C=CCC[CH]OC(C)=O + [H] | 411.4 |
| methyl | C=CCCCC | C=CCC[CH]C + [H] | 412.7 |
| 2-oxopropyl | C=CCCCCC(C)=O | C=CCC[CH]CC(C)=O + [H] | 413.4 |
| ethyl | C=CCCCCC | C=CCC[CH]CC + [H] | 413.6 |
| dimethoxyphosphoryl | C=CCCCP(=O)(OC)OC | C=CCC[CH]P(=O)(OC)OC + [H] | 414.2 |
| isopropyl | C=CCCCC(C)C | C=CCC[CH]C(C)C + [H] | 414.6 |
| benzyl | C=CCCCCc1ccccc1 | C=CCC[CH]Cc1ccccc1 + [H] | 414.9 |
| aminomethyl | C=CCCCCN | C=CCC[CH]CN + [H] | 415.1 |
| bromo | C=CCCCBr | C=CCC[CH]Br + [H] | 415.2 |
| tert-butyl | C=CCCCC(C)(C)C | C=CCC[CH]C(C)(C)C + [H] | 415.5 |
| hydroxymethyl | C=CCCCCO | C=CCC[CH]CO + [H] | 415.9 |
| fluoro | C=CCCCF | C=CCC[CH]F + [H] | 417.6 |
| methylsulfonyl | C=CCCCS(C)(=O)=O | C=CCC[CH]S(C)(=O)=O + [H] | 420.1 |
| H | C=CCCC | [CH2]CCC=C + [H] | 424.7 |
| trifluoromethyl | C=CCCCC(F)(F)F | C=CCC[CH]C(F)(F)F + [H] | 426.7 |

**Proton affinity**

| substituent | molecule | product | proton affinity (kJ/mol) |
| --- | --- | --- | --- |
| nitro | CC(C)(C)C(O)C(=O)OC[N+](=O)[O-] | CC(C)(C)C([OH2+])C(=O)OC[N+](=O)[O-] | 791.5 |
| cyano | CC(C)(C)C(O)C(=O)OCC#N | CC(C)(C)C([OH2+])C(=O)OCC#N | 796.8 |
| trifluoromethyl | CC(C)(C)C(O)C(=O)OCC(F)(F)F | CC(C)(C)C([OH2+])C(=O)OCC(F)(F)F | 804.0 |
| fluoro | CC(C)(C)C(O)C(=O)OCF | CC(C)(C)C([OH2+])C(=O)OCF | 806.5 |
| bromo | CC(C)(C)C(O)C(=O)OCBr | CC(C)(C)C([OH2+])C(=O)OCBr | 808.3 |
| chloro | CC(C)(C)C(O)C(=O)OCCl | CC(C)(C)C([OH2+])C(=O)OCCl | 808.3 |
| hydroxy | CC(C)(C)C(O)C(=O)OCO | CC(C)(C)C([OH2+])C(=O)OCO | 818.1 |
| formyl | CC(C)(C)C(O)C(=O)OCC=O | CC(C)(C)C([OH2+])C(=O)OCC=O | 826.1 |
| hydroxymethyl | CC(C)(C)C(O)C(=O)OCCO | CC(C)(C)C([OH2+])C(=O)OCCO | 832.4 |
| methylsulfonyl | CC(C)(C)C(O)C(=O)OCS(C)(=O)=O | CC(C)(C)C([OH2+])C(=O)OCS(C)(=O)=O | 832.6 |
| carboxy | CC(C)(C)C(O)C(=O)OCC(=O)O | CC(C)(C)C([OH2+])C(=O)OCC(=O)O | 833.5 |
| acetoxy | CC(=O)OCOC(=O)C(O)C(C)(C)C | CC(=O)OCOC(=O)C([OH2+])C(C)(C)C | 834.7 |
| benzyl | CC(C)(C)C(O)C(=O)OCCc1ccccc1 | CC(C)(C)C([OH2+])C(=O)OCCc1ccccc1 | 840.8 |
| methoxycarbonyl | COC(=O)COC(=O)C(O)C(C)(C)C | COC(=O)COC(=O)C([OH2+])C(C)(C)C | 850.0 |
| acetyl | CC(=O)COC(=O)C(O)C(C)(C)C | CC(=O)COC(=O)C([OH2+])C(C)(C)C | 853.2 |